## Calculated conformers (gas phase, atoms numbered as in the SMILES, hydrogens last, from a machine-learned potential, ±0.1 kcal/mol)

### CC(=O)CNC(=O)OCC(F)(F)F

conformer: shape | energy above the lowest (kcal/mol)
1: C1-C2-C4-N5 -177°; C2-C4-N5-C6 -175°; C4-N5-C6-O7 -2°; N5-C6-O8-C9 175°; C6-O8-C9-C10 -104° | 0.00
2: C1-C2-C4-N5 180°; C2-C4-N5-C6 180°; C4-N5-C6-O7 1°; N5-C6-O8-C9 -179°; C6-O8-C9-C10 -180° | 0.21
3: C1-C2-C4-N5 171°; C2-C4-N5-C6 -82°; C4-N5-C6-O7 -17°; N5-C6-O8-C9 179°; C6-O8-C9-C10 180° | 1.22
4: C1-C2-C4-N5 -178°; C2-C4-N5-C6 -179°; C4-N5-C6-O7 177°; N5-C6-O8-C9 177°; C6-O8-C9-C10 -108° | 1.50
5: C1-C2-C4-N5 171°; C2-C4-N5-C6 -75°; C4-N5-C6-O7 -17°; N5-C6-O8-C9 179°; C6-O8-C9-C10 136° | 1.57

### CC(=O)CNC(=O)OCCO

1: C1-C2-C4-N5 -180°; C2-C4-N5-C6 176°; C4-N5-C6-O7 3°; N5-C6-O8-C9 -174°; C6-O8-C9-C10 -74°; hydrogen bond O11-H···O7 1.88 Å | 0.00
2: C1-C2-C4-N5 -178°; C2-C4-N5-C6 -179°; C4-N5-C6-O7 -1°; N5-C6-O8-C9 178°; C6-O8-C9-C10 -86° | 1.22
3: C1-C2-C4-N5 21°; C2-C4-N5-C6 -89°; C4-N5-C6-O7 -6°; N5-C6-O8-C9 180°; C6-O8-C9-C10 87°; hydrogen bond O11-H···O7 2.03 Å | 2.09
4: C1-C2-C4-N5 -179°; C2-C4-N5-C6 -179°; C4-N5-C6-O7 0°; N5-C6-O8-C9 180°; C6-O8-C9-C10 -83° | 2.50
5: C1-C2-C4-N5 -179°; C2-C4-N5-C6 178°; C4-N5-C6-O7 -1°; N5-C6-O8-C9 -179°; C6-O8-C9-C10 178° | 3.15

### CC(=O)CNC(=O)OCCl

1: C1-C2-C4-N5 180°; C2-C4-N5-C6 179°; C4-N5-C6-O7 0°; N5-C6-O8-C9 -180°; C6-O8-C9-Cl10 180° | 0.00
2: C1-C2-C4-N5 26°; C2-C4-N5-C6 -92°; C4-N5-C6-O7 2°; N5-C6-O8-C9 172°; C6-O8-C9-Cl10 -86° | 0.00
3: C1-C2-C4-N5 -168°; C2-C4-N5-C6 73°; C4-N5-C6-O7 17°; N5-C6-O8-C9 -179°; C6-O8-C9-Cl10 174° | 0.95
4: C1-C2-C4-N5 171°; C2-C4-N5-C6 -83°; C4-N5-C6-O7 -17°; N5-C6-O8-C9 178°; C6-O8-C9-Cl10 180° | 0.98
5: C1-C2-C4-N5 -180°; C2-C4-N5-C6 179°; C4-N5-C6-O7 -179°; N5-C6-O8-C9 -180°; C6-O8-C9-Cl10 179° | 1.20

### CC(=O)CNC(=O)OCN(C)C

1: C1-C2-C4-N5 180°; C2-C4-N5-C6 180°; C4-N5-C6-O7 0°; N5-C6-O8-C9 -180°; C6-O8-C9-N10 179° | 0.00
2: C1-C2-C4-N5 -170°; C2-C4-N5-C6 83°; C4-N5-C6-O7 18°; N5-C6-O8-C9 -178°; C6-O8-C9-N10 -176° | 0.72
3: C1-C2-C4-N5 176°; C2-C4-N5-C6 174°; C4-N5-C6-O7 -175°; N5-C6-O8-C9 180°; C6-O8-C9-N10 177° | 1.63
4: C1-C2-C4-N5 32°; C2-C4-N5-C6 -92°; C4-N5-C6-O7 -1°; N5-C6-O8-C9 180°; C6-O8-C9-N10 179° | 1.71
5: C1-C2-C4-N5 -32°; C2-C4-N5-C6 -67°; C4-N5-C6-O7 -172°; N5-C6-O8-C9 177°; C6-O8-C9-N10 -176° | 2.15

### CC(=O)CNC(=O)OCc1ccccc1

1: C1-C2-C4-N5 175°; C2-C4-N5-C6 -177°; C4-N5-C6-O7 -1°; N5-C6-O8-C9 -175°; C6-O8-C9-C10 84° | 0.00
2: C1-C2-C4-N5 -180°; C2-C4-N5-C6 180°; C4-N5-C6-O7 0°; N5-C6-O8-C9 -180°; C6-O8-C9-C10 180° | 0.86
3: C1-C2-C4-N5 180°; C2-C4-N5-C6 178°; C4-N5-C6-O7 0°; N5-C6-O8-C9 179°; C6-O8-C9-C10 -180° | 0.90
4: C1-C2-C4-N5 -170°; C2-C4-N5-C6 86°; C4-N5-C6-O7 17°; N5-C6-O8-C9 -175°; C6-O8-C9-C10 85° | 0.93
5: C1-C2-C4-N5 26°; C2-C4-N5-C6 -88°; C4-N5-C6-O7 -5°; N5-C6-O8-C9 -171°; C6-O8-C9-C10 82° | 1.20

### CC(=O)COC(=O)NCBr

1: C1-C2-C4-O5 170°; C2-C4-O5-C6 -71°; C4-O5-C6-O7 -8°; O5-C6-N8-C9 -170°; C6-N8-C9-Br10 84° | 0.00
2: C1-C2-C4-O5 173°; C2-C4-O5-C6 -73°; C4-O5-C6-O7 -8°; O5-C6-N8-C9 11°; C6-N8-C9-Br10 80° | 0.64
3: C1-C2-C4-O5 -7°; C2-C4-O5-C6 84°; C4-O5-C6-O7 -3°; O5-C6-N8-C9 -18°; C6-N8-C9-Br10 -76° | 1.14
4: C1-C2-C4-O5 -22°; C2-C4-O5-C6 150°; C4-O5-C6-O7 1°; O5-C6-N8-C9 16°; C6-N8-C9-Br10 75° | 1.47
5: C1-C2-C4-O5 -172°; C2-C4-O5-C6 71°; C4-O5-C6-O7 7°; O5-C6-N8-C9 16°; C6-N8-C9-Br10 80° | 1.48